**Computed conformers (gas phase, atoms numbered as in the SMILES, hydrogens last, machine-learned potential, ±0.004 eV)**

**CN(C)NC(=O)Nc1ccc(C#N)cc1**

conformer: shape | ΔE (eV)
- 1: C1-N2-N4-C5 -94°; N2-N4-C5-O6 163°; N4-C5-N7-C8 -175°; C5-N7-C8-C9 2° | 0.000
- 2: C1-N2-N4-C5 118°; N2-N4-C5-O6 -179°; N4-C5-N7-C8 179°; C5-N7-C8-C9 -180° | 0.020
- 3: C1-N2-N4-C5 -71°; N2-N4-C5-O6 8°; N4-C5-N7-C8 -179°; C5-N7-C8-C9 -12° | 0.263
- 4: C1-N2-N4-C5 70°; N2-N4-C5-O6 -7°; N4-C5-N7-C8 3°; C5-N7-C8-C9 39° | 0.326
- 5: C1-N2-N4-C5 71°; N2-N4-C5-O6 178°; N4-C5-N7-C8 -179°; C5-N7-C8-C9 1° | 0.343

**CC(=O)N[C@@H]1CO[C@H](N(C)C)C1**

- 1: C1-C2-N4-C5 -174°; C2-N4-C5-C6 -132°; O7-C8-N9-C10 177°; hydrogen bond N4-H···N9 2.27 Å | 0.000
- 2: C1-C2-N4-C5 175°; C2-N4-C5-C6 -83°; O7-C8-N9-C10 68° | 0.065
- 3: C1-C2-N4-C5 179°; C2-N4-C5-C6 -80°; O7-C8-N9-C10 -53° | 0.100
- 4: C1-C2-N4-C5 179°; C2-N4-C5-C6 63°; O7-C8-N9-C10 -55° | 0.101
- 5: C1-C2-N4-C5 -176°; C2-N4-C5-C6 -162°; O7-C8-N9-C10 -54° | 0.113

**NCOc1ncc(F)cc1C(F)F**

- 1: H14-N1-C2-O3 -66°; N1-C2-O3-C4 73°; C2-O3-C4-N5 0°; C9-C10-C11-F12 -101° | 0.000
- 2: H14-N1-C2-O3 58°; N1-C2-O3-C4 73°; C2-O3-C4-N5 -2°; C9-C10-C11-F12 99° | 0.006
- 3: H14-N1-C2-O3 -61°; N1-C2-O3-C4 179°; C2-O3-C4-N5 1°; C9-C10-C11-F12 -101° | 0.061
- 4: H14-N1-C2-O3 -66°; N1-C2-O3-C4 74°; C2-O3-C4-N5 -2°; C9-C10-C11-F12 120° | 0.102
- 5: H14-N1-C2-O3 -60°; N1-C2-O3-C4 -180°; C2-O3-C4-N5 0°; C9-C10-C11-F12 120° | 0.148

**O=C1C[C@@H](C(F)(F)F)CN1S**

- 1: C3-C4-C5-F6 177°; C9-N10-S11-H17 89° | 0.000
- 2: C3-C4-C5-F6 -63°; C9-N10-S11-H17 -155° | 0.082

**C=CN(CC#N)c1ccc(C#Cc2ccnnc2)c(N(C)C)c1Cl**

- 1: C1-C2-N3-C4 -2°; C2-N3-C4-C5 -71°; C2-N3-C7-C8 36°; C10-C19-N20-C21 -36° | 0.000
- 2: C1-C2-N3-C4 -2°; C2-N3-C4-C5 -72°; C2-N3-C7-C8 35°; C10-C19-N20-C21 137° | 0.017
- 3: C1-C2-N3-C4 -5°; C2-N3-C4-C5 74°; C2-N3-C7-C8 33°; C10-C19-N20-C21 -73° | 0.070
- 4: C1-C2-N3-C4 3°; C2-N3-C4-C5 160°; C2-N3-C7-C8 -51°; C10-C19-N20-C21 35° | 0.103
- 5: C1-C2-N3-C4 1°; C2-N3-C4-C5 76°; C2-N3-C7-C8 126°; C10-C19-N20-C21 -41° | 0.136

**CC/C(CC(C)C)=N\C**

- 1: C1-C2-C3-C4 -105°; C2-C3-C4-C5 65°; C3-C4-C5-C6 64° | 0.000
- 2: C1-C2-C3-C4 87°; C2-C3-C4-C5 -162°; C3-C4-C5-C6 69° | 0.002
- 3: C1-C2-C3-C4 87°; C2-C3-C4-C5 73°; C3-C4-C5-C6 59° | 0.012
- 4: C1-C2-C3-C4 83°; C2-C3-C4-C5 105°; C3-C4-C5-C6 176° | 0.030
- 5: C1-C2-C3-C4 86°; C2-C3-C4-C5 96°; C3-C4-C5-C6 -57° | 0.072